Relaxed molecules, calculated positions (bohr). Atoms in no particular order

atom x y z
H1 -3.940 -2.247 -1.412
H2 3.597 5.686 2.477
C3 -1.084 -4.853 -2.290
H4 0.029 2.907 3.912
C5 -0.386 -0.777 -0.050
H6 -1.220 2.777 -1.767
H7 -1.807 -1.256 -3.786
C8 2.134 5.169 1.146
C9 0.048 3.545 1.964
C10 -1.962 -2.256 -1.991
C11 -1.378 1.939 0.107
N12 -0.864 -2.881 4.455
H13 3.346 0.110 0.393
H14 0.379 -8.863 -2.651
C15 -0.286 -6.977 -2.481
C16 -0.684 -1.989 2.466
H17 -3.370 1.897 0.642
N18 2.230 -0.757 -0.893
H19 2.654 5.179 -0.833
O20 -0.305 6.200 1.686
H21 2.860 -2.554 -1.089

Bonds of each atom but hydrogen, with their lengths:
C3: C10 2.758, C15 2.277
C5: C10 2.905, C11 2.896, C16 2.809, N18 2.749
C8: H2 2.044, C9 2.767, H19 2.046, O20 2.702
C9: H4 2.050, C8 2.767, C11 2.839, O20 2.693
C10: H1 2.061, C3 2.758, C5 2.905, H7 2.061
C11: C5 2.896, H6 2.059, C9 2.839, H17 2.063
N12: C16 2.187
C15: C3 2.277, H14 2.007
C16: C5 2.809, N12 2.187
N18: C5 2.749, H13 1.911, H21 1.914
O20: C8 2.702, C9 2.693

Triple bonds: C3#C15, N12#C16

SMILES: C#CC[C@](N)(C#N)C[C@H]1CO1

Atoms in the order of the SMILES: C15, C3, C10, C5, N18, C16, N12, C11, C9, C8, O20


atom x y z
H1 -2.223 -0.725 -3.106
C2 -6.357 3.120 1.914
C3 -2.515 0.440 0.832
F4 10.016 0.047 -1.267
F5 7.763 -1.354 1.825
O6 5.965 0.139 -1.668
C7 -1.661 -2.287 0.660
H8 -5.374 4.864 1.422
O9 -6.508 -0.329 -0.983
H10 1.782 2.235 -2.776
C11 3.591 -0.871 -1.201
H12 -8.358 3.299 1.499
C13 -1.046 -0.530 -1.444
C14 7.916 -1.156 -0.686
H15 -0.179 -2.854 1.938
F16 8.056 -3.506 -1.594
H17 -1.503 1.651 2.126
C18 1.547 0.416 -1.867
C19 -5.251 0.951 0.448
H20 3.564 -2.715 -0.331
H21 -3.144 -3.645 0.322
H22 -6.078 2.812 3.932

Bonds of each atom but hydrogen, with their lengths:
C2: H8 2.062, H12 2.051, C19 2.842, H22 2.060
C3: C7 2.863, C13 2.877, H17 2.041, C19 2.810
F4: C14 2.489
F5: C14 2.523
O6: C11 2.622, C14 2.539
C7: C3 2.863, C13 2.809, H15 2.037, H21 2.039
O9: C19 2.295
C11: O6 2.622, C18 2.506, H20 2.039
C13: H1 2.046, C3 2.877, C7 2.809, C18 2.792
C14: F4 2.489, F5 2.523, O6 2.539, F16 2.523
F16: C14 2.523
C18: H10 2.047, C11 2.506, C13 2.792
C19: C2 2.842, C3 2.810, O9 2.295

Double bonds: O9=C19, C11=C18

C18=C11 E: C13 and O6 on opposite sides

SMILES: CC(=O)[C@H]1C[C@@H]1/C=C/OC(F)(F)F

Atoms in the order of the SMILES: C2, C19, O9, C3, C7, C13, C18, C11, O6, C14, F5, F16, F4


atom x y z
C1 0.421 -0.789 -0.302
H2 -4.521 -5.801 2.760
H3 1.940 7.089 -3.038
C4 -2.926 -6.564 1.737
C5 -1.206 -5.040 0.673
C6 2.011 6.271 -1.147
H7 -2.773 -8.594 1.603
H8 3.617 2.588 -2.286
H9 1.981 -1.635 -1.331
C10 2.063 3.453 -1.262
C11 -1.306 -2.309 0.789
H12 0.374 -5.861 -0.342
H13 -2.870 -1.470 1.816
C14 0.337 1.941 -0.187
H15 -1.225 2.782 0.843
H16 0.374 6.936 -0.093
H17 3.709 7.006 -0.237

Bonds of each atom but hydrogen, with their lengths:
C1: H9 2.051, C11 2.546, C14 2.734
C4: H2 2.043, C5 2.532, H7 2.040
C5: C4 2.532, C11 2.735, H12 2.050
C6: H3 2.062, C10 2.821, H16 2.057, H17 2.062
C10: C6 2.821, H8 2.052, C14 2.534
C11: C1 2.546, C5 2.735, H13 2.051
C14: C1 2.734, C10 2.534, H15 2.051

Double bonds: C1=C11, C4=C5, C10=C14

C11=C1 E: C5 and C14 on opposite sides
C14=C10 E: C1 and C6 on opposite sides

SMILES: C=C/C=C/C=C/C

Atoms in the order of the SMILES: C4, C5, C11, C1, C14, C10, C6